## Computed acidities of CC(=O)C1CS1 (isolated molecules, 298.15 K, ±1.8 kJ/mol)

ion formed: atom | deprotonation enthalpy (kJ/mol)
- [CH2-]C(=O)C1CS1: C | 1506.1
- CC(=O)[C-]1CS1: C | 1540.7